# Vibrations of FC(F)CCc1nnco1, C5H6F2N2O (computed, gas phase, harmonic)

Frequencies (harmonic, cm-1): 43, 50, 97, 187, 233, 272, 337, 465, 532, 579, 649, 676, 691, 826, 858, 953, 968, 981, 1005, 1037, 1108, 1119, 1133, 1151, 1223, 1230, 1272, 1310, 1364, 1409, 1427, 1451, 1482, 1491, 1565, 1628, 3063, 3075, 3104, 3129, 3144, 3300
Zero-point energy: 308.7 kJ/mol
Entropy at 298.15 K (vibrations below 60 cm^-1 counted as 60): 394.1 J/(mol K)
Rotational constants (GHz): 3.218, 0.697, 0.655